**Enthalpies of homolysis, calculated (gas phase, 298.15 K, machine-learned potential, ±2 kJ/mol)**

CC(CCO)CN(C)C

| bond | radicals formed | enthalpy of homolysis (kJ/mol) |
| --- | --- | --- |
| C-C | [CH3] + CN(C)C[CH]CCO | 363 |
| C-C | C[CH]CN(C)C + [CH2]CO | 381 |
| C-C | [CH2]C(C)CN(C)C + [CH2]O | 375 |
| C-O | [CH2]CC(C)CN(C)C + [OH] | 407 |
| C-C | C[CH]CCO + [CH2]N(C)C | 347 |
| C-N | [CH2]C(C)CCO + C[N]C | 347 |
| C-N | C[N]CC(C)CCO + [CH3] | 334 |
| C-H | [CH2]C(CCO)CN(C)C + [H] | 426 |
| C-H | C[C](CCO)CN(C)C + [H] | 399 |
| C-H | CC([CH]CO)CN(C)C + [H] | 425 |
| C-H | CC(C[CH]O)CN(C)C + [H] | 387 |
| O-H | CC(CC[O])CN(C)C + [H] | 448 |
| C-H | CC([CH]N(C)C)CCO + [H] | 392 |
| C-H | [CH2]N(C)CC(C)CCO + [H] | 402 |

CC(CCO)CS(C)(=O)=O

| bond | radicals formed | enthalpy of homolysis (kJ/mol) |
| --- | --- | --- |
| C-C | [CH3] + CS(=O)(=O)C[CH]CCO | 355 |
| C-C | C[CH]CS(C)(=O)=O + [CH2]CO | 370 |
| C-C | [CH2]C(C)CS(C)(=O)=O + [CH2]O | 374 |
| C-O | [CH2]CC(C)CS(C)(=O)=O + [OH] | 403 |
| C-C | C[CH]CCO + [CH2]S(C)(=O)=O | 391 |
| C-S | [CH2]C(C)CCO + C[S](=O)=O | 312 |
| C-S | CC(CCO)C[S](=O)=O + [CH3] | 303 |
| C-H | [CH2]C(CCO)CS(C)(=O)=O + [H] | 431 |
| C-H | C[C](CCO)CS(C)(=O)=O + [H] | 388 |
| C-H | CC([CH]CO)CS(C)(=O)=O + [H] | 412 |
| C-H | CC(C[CH]O)CS(C)(=O)=O + [H] | 398 |
| O-H | CC(CC[O])CS(C)(=O)=O + [H] | 450 |
| C-H | CC([CH]S(C)(=O)=O)CCO + [H] | 415 |
| C-H | [CH2]S(=O)(=O)CC(C)CCO + [H] | 439 |

CC(CCO)C[N+](=O)[O-]

| bond | radicals formed | enthalpy of homolysis (kJ/mol) |
| --- | --- | --- |
| C-C | [CH3] + O=[N+]([O-])C[CH]CCO | 368 |
| C-C | C[CH]C[N+](=O)[O-] + [CH2]CO | 371 |
| C-C | [CH2]C(C)C[N+](=O)[O-] + [CH2]O | 364 |
| C-O | [CH2]CC(C)C[N+](=O)[O-] + [OH] | 393 |
| C-C | C[CH]CCO + [CH2][N+](=O)[O-] | 376 |
| C-H | [CH2]C(CCO)C[N+](=O)[O-] + [H] | 425 |
| C-H | C[C](CCO)C[N+](=O)[O-] + [H] | 404 |
| C-H | CC([CH]CO)C[N+](=O)[O-] + [H] | 413 |
| C-H | CC(C[CH]O)C[N+](=O)[O-] + [H] | 396 |
| O-H | CC(CC[O])C[N+](=O)[O-] + [H] | 440 |
| C-H | CC([CH][N+](=O)[O-])CCO + [H] | 405 |
| C-N | [CH2]C(C)CCO + O=[N+][O-] | 263 |

CC(CCc1ccccc1)CC(=O)O

| bond | radicals formed | enthalpy of homolysis (kJ/mol) |
| --- | --- | --- |
| C-C | [CH3] + O=C(O)C[CH]CCc1ccccc1 | 371 |
| C-C | C[CH]CC(=O)O + [CH2]Cc1ccccc1 | 370 |
| C-C | [CH2]C(C)CC(=O)O + [CH2]c1ccccc1 | 324 |
| C-C | [CH2]CC(C)CC(=O)O + [c]1ccccc1 | 428 |
| C-C | C[CH]CCc1ccccc1 + [CH2]C(=O)O | 355 |
| C-C | [CH2]C(C)CCc1ccccc1 + O=[C]O | 390 |
| C-O | CC(C[C]=O)CCc1ccccc1 + [OH] | 458 |
| C-H | [CH2]C(CCc1ccccc1)CC(=O)O + [H] | 426 |
| C-H | C[C](CCc1ccccc1)CC(=O)O + [H] | 406 |
| C-H | CC([CH]Cc1ccccc1)CC(=O)O + [H] | 414 |
| C-H | CC(C[CH]c1ccccc1)CC(=O)O + [H] | 362 |
| C-H | CC(CCc1[c]cccc1)CC(=O)O + [H] | 470 |
| C-H | CC(CCc1c[c]ccc1)CC(=O)O + [H] | 471 |
| C-H | CC(CCc1cc[c]cc1)CC(=O)O + [H] | 472 |
| C-H | CC([CH]C(=O)O)CCc1ccccc1 + [H] | 394 |
| O-H | CC(CCc1ccccc1)CC([O])=O + [H] | 457 |